## Computed conformers (isolated molecules, atoms numbered as in the SMILES, hydrogens last, ±0.1 kcal/mol)

### C=C[C@H](Br)C[C@H](O)C=C

conformer	shape	relative energy (kcal/mol)
1	C1-C2-C3-Br4 -118°; C2-C3-C5-C6 -66°; C3-C5-C6-O7 -59°; C5-C6-O7-H17 -175°; C5-C6-C8-C9 -122°	0.00
2	C1-C2-C3-Br4 -119°; C2-C3-C5-C6 -65°; C3-C5-C6-O7 -60°; C5-C6-O7-H17 -180°; C5-C6-C8-C9 110°	0.31
3	C1-C2-C3-Br4 121°; C2-C3-C5-C6 -176°; C3-C5-C6-O7 -179°; C5-C6-O7-H17 -179°; C5-C6-C8-C9 -117°	0.77
4	C1-C2-C3-Br4 110°; C2-C3-C5-C6 -70°; C3-C5-C6-O7 -59°; C5-C6-O7-H17 -176°; C5-C6-C8-C9 -122°	1.48
5	C1-C2-C3-Br4 -115°; C2-C3-C5-C6 -176°; C3-C5-C6-O7 -179°; C5-C6-O7-H17 62°; C5-C6-C8-C9 -107°	1.61

### C=C[C@H](O)C[C@@H](Br)C=C

conformer	shape	relative energy (kcal/mol)
1	C1-C2-C3-O4 -121°; C2-C3-O4-H14 59°; C2-C3-C5-C6 178°; C3-C5-C6-Br7 65°; C5-C6-C8-C9 124°	0.00
2	C1-C2-C3-O4 9°; C2-C3-O4-H14 64°; C2-C3-C5-C6 -177°; C3-C5-C6-Br7 66°; C5-C6-C8-C9 123°	0.21
3	C1-C2-C3-O4 -120°; C2-C3-O4-H14 59°; C2-C3-C5-C6 179°; C3-C5-C6-Br7 65°; C5-C6-C8-C9 -3°	0.60
4	C1-C2-C3-O4 8°; C2-C3-O4-H14 64°; C2-C3-C5-C6 -177°; C3-C5-C6-Br7 65°; C5-C6-C8-C9 -2°	0.78
5	C1-C2-C3-O4 126°; C2-C3-O4-H14 -50°; C2-C3-C5-C6 -179°; C3-C5-C6-Br7 68°; C5-C6-C8-C9 125°	1.74